Reaction thermochemistry, calculated (gas phase, 298.15 K, ±0.03 eV)

reaction: type | heat of reaction (eV) | ΔG (eV)
CC(C)(C)N1CCN(CO)CC1 → CC(C)(C)N1CCN(C=O)CC1 + hydrogen ([H][H]): loss of hydrogen from the alcohol | 0.064 | -0.312
CC(C)(C)N1CCN(CO)CC1 + chlorine (ClCl) → CC(C)(CCl)N1CCN(CO)CC1 + hydrogen chloride (Cl): chlorination of a saturated carbon | -1.203 | -1.163
CC(C)(C)N1CCN(CO)CC1 + chlorine (ClCl) → CC(C)(C)N1CCN(CO)CC1Cl + hydrogen chloride (Cl): chlorination of a saturated carbon | -1.534 | -1.492
CC(C)(C)N1CCN(CO)CC1 + methane (C) → ethane (CC) + CC(C)N1CCN(CO)CC1: exchange of groups with methane | 0.157 | 0.095
CC(C)(C)N1CCN(Cl)CC1 + chlorine (ClCl) → CC(C)(CCl)N1CCN(Cl)CC1 + hydrogen chloride (Cl): chlorination of a saturated carbon | -1.199 | -1.159
CC(C)(C)N1CCN(Cl)CC1 + methane (C) → ethane (CC) + CC(C)N1CCN(Cl)CC1: exchange of groups with methane | 0.161 | 0.098
CC(C)(C)N1CCN(Cl)CC1 + chlorine (ClCl) → CC(C)(C)N1CCN(Cl)C(Cl)C1 + hydrogen chloride (Cl): chlorination of a saturated carbon | -1.361 | -1.329